Electron affinities of radicals, computed (gas phase, 298.15 K, machine-learned potential, ±0.6 kcal/mol)

radical,anion,electron affinity (kcal/mol)
[O]B(O)C1=CC1c1ccc(Cl)cc1,[O-]B(O)C1=CC1c1ccc(Cl)cc1,83.9